# Enthalpies of homolysis, calculated (isolated molecules, 298.15 K, some bonds left out, ±2 kJ/mol)

## C=CCOC(=O)CCOC

| bond | radicals formed | enthalpy of homolysis (kJ/mol) |
| --- | --- | --- |
| C-O | allyl radical ([CH2]C=C) + COCCC([O])=O | 310 |
| C-C | [CH2]C(=O)OCC=C + [CH2]OC | 348 |
| C-H | C=C[CH]OC(=O)CCOC + hydrogen atom ([H]) | 349 |
| C-O | C=CCOC(=O)CC[O] + methyl radical ([CH3]) | 353 |
| C-O | [CH2]CC(=O)OCC=C + methoxy radical (C[O]) | 359 |
| C-C | C=CCO[C]=O + [CH2]COC | 394 |
| C-H | C=CCOC(=O)[CH]COC + hydrogen atom ([H]) | 399 |
| C-H | C=CCOC(=O)C[CH]OC + hydrogen atom ([H]) | 400 |
| C-H | [CH2]OCCC(=O)OCC=C + hydrogen atom ([H]) | 405 |
| C-C | vinyl radical ([CH]=C) + [CH2]OC(=O)CCOC | 416 |
| C-O | C=CC[O] + COCC[C]=O | 421 |
| C-H | C=[C]COC(=O)CCOC + hydrogen atom ([H]) | 458 |
| C-H | [CH]=CCOC(=O)CCOC + hydrogen atom ([H]) | 467 |

## CNC(=O)c1cccc(C(=O)O)c1

| bond | radicals formed | enthalpy of homolysis (kJ/mol) |
| --- | --- | --- |
| C-H | [CH2]NC(=O)c1cccc(C(=O)O)c1 + hydrogen atom ([H]) | 391 |
| C-N | methyl radical ([CH3]) + [NH]C(=O)c1cccc(C(=O)O)c1 | 393 |
| C-N | C[NH] + O=[C]c1cccc(C(=O)O)c1 | 406 |
| C-C | CN[C]=O + O=C(O)c1c[c]ccc1 | 425 |
| N-H | C[N]C(=O)c1cccc(C(=O)O)c1 + hydrogen atom ([H]) | 445 |
| C-C | CNC(=O)c1c[c]ccc1 + O=[C]O | 448 |
| C-O | CNC(=O)c1cccc([C]=O)c1 + hydroxyl radical ([OH]) | 460 |
| O-H | CNC(=O)c1cccc(C([O])=O)c1 + hydrogen atom ([H]) | 460 |
| C-H | CNC(=O)c1[c]ccc(C(=O)O)c1 + hydrogen atom ([H]) | 467 |
| C-H | CNC(=O)c1[c]c(C(=O)O)ccc1 + hydrogen atom ([H]) | 468 |
| C-H | CNC(=O)c1c[c]cc(C(=O)O)c1 + hydrogen atom ([H]) | 474 |
| C-H | CNC(=O)c1cc[c]c(C(=O)O)c1 + hydrogen atom ([H]) | 477 |

## C=CCOC(C=C)SC

| bond | radicals formed | enthalpy of homolysis (kJ/mol) |
| --- | --- | --- |
| C-S | C=C[CH]OCC=C + C[S] | 238 |
| C-O | allyl radical ([CH2]C=C) + C=CC([O])SC | 286 |
| C-O | C=CC[O] + C=C[CH]SC | 294 |
| C-S | C=CCOC([S])C=C + methyl radical ([CH3]) | 315 |
| C-H | C=CCO[C](C=C)SC + hydrogen atom ([H]) | 345 |
| C-H | C=C[CH]OC(C=C)SC + hydrogen atom ([H]) | 345 |
| C-H | [CH2]SC(C=C)OCC=C + hydrogen atom ([H]) | 397 |
| C-C | C=CCO[CH]SC + vinyl radical ([CH]=C) | 401 |
| C-C | vinyl radical ([CH]=C) + [CH2]OC(C=C)SC | 410 |
| C-H | C=[C]COC(C=C)SC + hydrogen atom ([H]) | 455 |
| C-H | C=[C]C(OCC=C)SC + hydrogen atom ([H]) | 462 |
| C-H | [CH]=CC(OCC=C)SC + hydrogen atom ([H]) | 468 |
| C-H | [CH]=CCOC(C=C)SC + hydrogen atom ([H]) | 470 |

## CSc1cccc(C(C)C)n1

| bond | radicals formed | enthalpy of homolysis (kJ/mol) |
| --- | --- | --- |
| C-S | methyl radical ([CH3]) + CC(C)c1cccc([S])n1 | 308 |
| C-C | C[CH]c1cccc(SC)n1 + methyl radical ([CH3]) | 322 |
| C-S | C[S] + CC(C)c1ccc[c]n1 | 352 |
| C-H | [CH2]Sc1cccc(C(C)C)n1 + hydrogen atom ([H]) | 395 |
| C-C | CSc1ccc[c]n1 + isopropyl radical (C[CH]C) | 412 |
| C-H | [CH2]C(C)c1cccc(SC)n1 + hydrogen atom ([H]) | 428 |
| C-H | CSc1c[c]cc(C(C)C)n1 + hydrogen atom ([H]) | 468 |
| C-H | CSc1cc[c]c(C(C)C)n1 + hydrogen atom ([H]) | 476 |
| C-H | CSc1[c]ccc(C(C)C)n1 + hydrogen atom ([H]) | 476 |

## O=C(O)c1coc(Cc2ccccc2)n1

| bond | radicals formed | enthalpy of homolysis (kJ/mol) |
| --- | --- | --- |
| C-H | O=C(O)c1coc([CH]c2ccccc2)n1 + hydrogen atom ([H]) | 340 |
| C-C | [CH2]c1nc(C(=O)O)co1 + phenyl radical ([c]1ccccc1) | 382 |
| C-C | O=C(O)c1co[c]n1 + benzyl radical ([CH2]c1ccccc1) | 427 |
| C-O | O=[C]c1coc(Cc2ccccc2)n1 + hydroxyl radical ([OH]) | 460 |
| O-H | [O]C(=O)c1coc(Cc2ccccc2)n1 + hydrogen atom ([H]) | 464 |
| C-C | O=[C]O + [c]1coc(Cc2ccccc2)n1 | 469 |
| C-H | O=C(O)c1coc(Cc2c[c]ccc2)n1 + hydrogen atom ([H]) | 472 |
| C-H | O=C(O)c1coc(Cc2cc[c]cc2)n1 + hydrogen atom ([H]) | 473 |
| C-H | O=C(O)c1coc(Cc2[c]cccc2)n1 + hydrogen atom ([H]) | 474 |
| C-H | O=C(O)c1[c]oc(Cc2ccccc2)n1 + hydrogen atom ([H]) | 515 |